**Geometry (computed, gas phase, Å, at the energy minimum)**

C=C/C=C\O[C@H](C=C)N(C)C, C9H15NO

26
C=C/C=C\O[C@H](C=C)N(C)C
H -1.93 1.57 -1.47
C -0.91 1.66 -1.83
O 0.26 -0.04 0.17
N -0.04 2.10 -0.75
H 0.57 1.73 1.16
H -0.60 0.69 -2.24
H 1.01 -0.12 2.11
H 0.24 -2.39 -0.80
C -1.52 1.37 1.03
H 1.37 2.97 -2.01
H -0.88 2.40 -2.62
H -1.92 -0.70 1.10
C -2.27 0.30 1.31
H 0.66 -4.79 -0.85
C 0.92 -4.20 0.02
C 1.00 -2.03 1.19
H 1.45 -2.48 2.07
C 1.33 2.24 -1.20
H 1.95 2.61 -0.38
C -0.14 1.32 0.44
H 1.75 1.30 -1.57
C 0.78 -0.71 1.23
H -1.88 2.37 1.24
C 0.69 -2.88 0.06
H -3.25 0.42 1.75
H 1.37 -4.71 0.86

Rotational constants (GHz): 1.628, 0.622, 0.543

CNC(=S)NC(C)=O, C4H8N2OS

16
CNC(=S)NC(C)=O
C 1.11 -2.57 0.63
H -1.01 3.38 0.67
H 1.69 -2.89 -0.24
H -1.23 0.59 -1.41
H 0.87 -0.48 1.05
H 1.75 -2.57 1.51
O 0.47 1.33 1.15
C -0.83 2.79 -0.22
C -0.26 1.45 0.18
C -0.21 -0.93 -0.56
H -1.75 2.69 -0.79
H 0.29 -3.28 0.76
N 0.61 -1.23 0.43
H -0.09 3.30 -0.83
N -0.61 0.41 -0.63
S -0.78 -1.99 -1.71

Rotational constants (GHz): 2.910, 1.111, 0.812